Heats of reaction, computed (isolated molecules, 298.15 K, ±3 kJ/mol)

reaction: type; reaction enthalpy (kJ/mol); ΔG (kJ/mol)
C#Cc1nccc(N)n1 + chlorine (ClCl) ⇌ C#Cc1ncc(Cl)c(N)n1 + hydrogen chloride (Cl): chlorination of the aromatic ring; -121; -119
C#Cc1nccc(N)n1 + nitric acid (O[N+](=O)[O-]) ⇌ C#Cc1nc(N)cc([N+](=O)[O-])n1 + water (O): nitration of the aromatic ring with nitric acid; -114; -109
C#Cc1nccc(N)n1 + nitric acid (O[N+](=O)[O-]) ⇌ C#Cc1ncc([N+](=O)[O-])c(N)n1 + water (O): nitration of the aromatic ring with nitric acid; -124; -118
C#Cc1nccc(N)n1 + chlorine (ClCl) ⇌ C#Cc1nc(N)cc(Cl)n1 + hydrogen chloride (Cl): chlorination of the aromatic ring; -128; -126
C#Cc1nccc(CC)n1 + chlorine (ClCl) ⇌ C#Cc1nc(Cl)cc(CC)n1 + hydrogen chloride (Cl): chlorination of the aromatic ring; -128; -126
C#Cc1nccc(CC)n1 + chlorine (ClCl) ⇌ C#Cc1nccc(C(C)Cl)n1 + hydrogen chloride (Cl): chlorination of a saturated carbon; -122; -118
C#Cc1nccc(CC)n1 + chlorine (ClCl) ⇌ C#Cc1nccc(CCCl)n1 + hydrogen chloride (Cl): chlorination of a saturated carbon; -120; -116
CS(=O)(=O)C1CCCC(CO)N1 ⇌ CS(=O)(=O)C1CCCC(C=O)N1 + hydrogen ([H][H]): loss of hydrogen from the alcohol; 82; 45
CS(=O)(=O)C1CCCC(CO)N1 + chlorine (ClCl) ⇌ CS(=O)(=O)C1CCCC(C(O)Cl)N1 + hydrogen chloride (Cl): chlorination of a saturated carbon; -145; -142
CS(=O)(=O)C1CCCC(CO)N1 + chlorine (ClCl) ⇌ CS(=O)(=O)C1CCCC(Cl)(CO)N1 + hydrogen chloride (Cl): chlorination of a saturated carbon; -157; -153
CS(=O)(=O)C1CCCC(CO)N1 ⇌ C=C1CCCC(S(C)(=O)=O)N1 + water (O): loss of water; 22; -26
CC(=O)OCOc1cccc(Br)c1 + chlorine (ClCl) ⇌ CC(=O)OCOc1ccc(Cl)c(Br)c1 + hydrogen chloride (Cl): chlorination of the aromatic ring; -111; -108
CC(=O)OCOc1cccc(Br)c1 + methane (C) ⇌ ethane (CC) + O=COCOc1cccc(Br)c1: exchange of groups with methane; 44; 42
CC(=O)OCOc1cccc(Br)c1 + hydrogen chloride (Cl) ⇌ CC(=O)OCOc1cccc(Cl)c1 + hydrogen bromide (Br): exchange of bromine for chlorine; 5; 4
CC(=O)OCOc1cccc(Br)c1 + chlorine (ClCl) ⇌ CC(=O)OC(Cl)Oc1cccc(Br)c1 + hydrogen chloride (Cl): chlorination of a saturated carbon; -118; -116
O=C(OO)C1CC(F)CO1 + dimethyl sulfide (CSC) ⇌ O=C(O)C1CC(F)CO1 + dimethyl sulfoxide (CS(C)=O): oxidation of dimethyl sulfide by the hydroperoxide; -206; -204
O=C(OO)C1CC(F)CO1 + hydrogen ([H][H]) ⇌ O=C(O)C1CC(F)CO1 + water (O): reduction of the hydroperoxide with hydrogen; -334; -343
O=C(OO)C1CC(F)CO1 + chlorine (ClCl) ⇌ O=C(OO)C1(Cl)CC(F)CO1 + hydrogen chloride (Cl): chlorination of a saturated carbon; -117; -114
O=C(OO)C1CC(F)CO1 + chlorine (ClCl) ⇌ O=C(OO)C1OCC(F)C1Cl + hydrogen chloride (Cl): chlorination of a saturated carbon; -112; -109
CC(C)C(C)C(=O)NCS(C)(=O)=O + chlorine (ClCl) ⇌ CC(CCl)C(C)C(=O)NCS(C)(=O)=O + hydrogen chloride (Cl): chlorination of a saturated carbon; -123; -119
CC(C)C(C)C(=O)NCS(C)(=O)=O + methane (C) ⇌ CC(=O)NCS(C)(=O)=O + CCC(C)C: exchange of groups with methane; 19; 4
CC(C)C(C)C(=O)NCS(C)(=O)=O + chlorine (ClCl) ⇌ CC(C)C(C)C(=O)NCS(=O)(=O)CCl + hydrogen chloride (Cl): chlorination of a saturated carbon; -94; -89
CC(C)C(C)C(=O)NCS(C)(=O)=O + water (O) ⇌ CC(C)C(C)C(=O)O + CS(=O)(=O)CN: hydrolysis of the C(=O)-N bond; 27; 18